**Bond strengths (calculated, gas phase, 298.15 K, ±0.5 kcal/mol)**

CC(N)(C#N)C1CC1:

bond	radicals formed	bond dissociation enthalpy (kcal/mol)
C-C	C[C](N)C1CC1 + [C]#N	112.0
C-H	CC(N)(C#N)C1[CH]C1 + [H] (hydrogen atom)	109.3
C-H	CC(N)(C#N)[C]1CC1 + [H] (hydrogen atom)	108.3
C-H	[CH2]C(N)(C#N)C1CC1 + [H] (hydrogen atom)	103.7
N-H	CC([NH])(C#N)C1CC1 + [H] (hydrogen atom)	103.4
C-C	C[C](N)C#N + [CH]1CC1	83.9
C-N	C[C](C#N)C1CC1 + [NH2] (amino radical)	75.7
C-C	[CH3] (methyl radical) + N#C[C](N)C1CC1	74.5

CC(N)(C#N)C1CCC1:

bond	radicals formed	bond dissociation enthalpy (kcal/mol)
C-C	C[C](N)C1CCC1 + [C]#N	113.3
C-H	[CH2]C(N)(C#N)C1CCC1 + [H] (hydrogen atom)	103.5
N-H	CC([NH])(C#N)C1CCC1 + [H] (hydrogen atom)	102.9
C-H	CC(N)(C#N)[C]1CCC1 + [H] (hydrogen atom)	100.7
C-H	CC(N)(C#N)C1[CH]CC1 + [H] (hydrogen atom)	100.4
C-H	CC(N)(C#N)C1C[CH]C1 + [H] (hydrogen atom)	100.4
C-N	C[C](C#N)C1CCC1 + [NH2] (amino radical)	77.9
C-C	C[C](N)C#N + [CH]1CCC1	76.5
C-C	[CH3] (methyl radical) + N#C[C](N)C1CCC1	75.2

CC(N)(C#N)CCO:

bond	radicals formed	bond dissociation enthalpy (kcal/mol)
C-C	C[C](N)CCO + [C]#N	111.1
O-H	CC(N)(C#N)CC[O] + [H] (hydrogen atom)	105.8
C-H	[CH2]C(N)(C#N)CCO + [H] (hydrogen atom)	103.4
N-H	CC([NH])(C#N)CCO + [H] (hydrogen atom)	103.2
C-H	CC(N)(C#N)[CH]CO + [H] (hydrogen atom)	102.0
C-O	[CH2]CC(C)(N)C#N + [OH] (hydroxyl radical)	94.5
C-H	CC(N)(C#N)C[CH]O + [H] (hydrogen atom)	92.4
C-C	[CH2]C(C)(N)C#N + [CH2]O	89.4
C-N	C[C](C#N)CCO + [NH2] (amino radical)	78.2
C-C	C[C](N)C#N + [CH2]CO	75.3
C-C	[CH3] (methyl radical) + N#C[C](N)CCO	74.4

CC(N)(C#N)CN:

bond	radicals formed	bond dissociation enthalpy (kcal/mol)
C-C	C[C](N)CN + [C]#N	112.4
N-H	CC([NH])(C#N)CN + [H] (hydrogen atom)	103.8
C-H	[CH2]C(N)(C#N)CN + [H] (hydrogen atom)	103.4
N-H	CC(N)(C#N)C[NH] + [H] (hydrogen atom)	101.4
C-H	CC(N)(C#N)[CH]N + [H] (hydrogen atom)	94.1
C-N	[CH2]C(C)(N)C#N + [NH2] (amino radical)	89.8
C-N	C[C](C#N)CN + [NH2] (amino radical)	79.7
C-C	[CH3] (methyl radical) + N#C[C](N)CN	74.9
C-C	C[C](N)C#N + [CH2]N	69.3

CC(N)(C#N)CO:

bond	radicals formed	bond dissociation enthalpy (kcal/mol)
C-C	C[C](N)CO + [C]#N	112.9
O-H	CC(N)(C#N)C[O] + [H] (hydrogen atom)	107.1
C-H	[CH2]C(N)(C#N)CO + [H] (hydrogen atom)	104.1
N-H	CC([NH])(C#N)CO + [H] (hydrogen atom)	103.4
C-O	[CH2]C(C)(N)C#N + [OH] (hydroxyl radical)	97.5
C-H	CC(N)(C#N)[CH]O + [H] (hydrogen atom)	95.5
C-N	C[C](C#N)CO + [NH2] (amino radical)	80.3
C-C	[CH3] (methyl radical) + N#C[C](N)CO	75.6
C-C	C[C](N)C#N + [CH2]O	72.7

CC(N)(C#N)COc1ccccc1:

bond	radicals formed	bond dissociation enthalpy (kcal/mol)
C-H	CC(N)(C#N)COc1[c]cccc1 + [H] (hydrogen atom)	114.3
C-H	CC(N)(C#N)COc1cc[c]cc1 + [H] (hydrogen atom)	113.8
C-H	CC(N)(C#N)COc1c[c]ccc1 + [H] (hydrogen atom)	112.6
C-C	C[C](N)COc1ccccc1 + [C]#N	111.0
N-H	CC([NH])(C#N)COc1ccccc1 + [H] (hydrogen atom)	104.1
C-H	[CH2]C(N)(C#N)COc1ccccc1 + [H] (hydrogen atom)	103.7
C-O	CC(N)(C#N)C[O] + [c]1ccccc1 (phenyl radical)	102.0
C-H	CC(N)(C#N)[CH]Oc1ccccc1 + [H] (hydrogen atom)	97.9
C-N	C[C](C#N)COc1ccccc1 + [NH2] (amino radical)	79.5
C-C	[CH3] (methyl radical) + N#C[C](N)COc1ccccc1	74.3
C-C	C[C](N)C#N + [CH2]Oc1ccccc1	72.2
C-O	[CH2]C(C)(N)C#N + [O]c1ccccc1 (phenoxy radical)	68.6

CC(N)(C#N)Cc1ccccc1:

bond	radicals formed	bond dissociation enthalpy (kcal/mol)
C-H	CC(N)(C#N)Cc1cc[c]cc1 + [H] (hydrogen atom)	112.9
C-H	CC(N)(C#N)Cc1[c]cccc1 + [H] (hydrogen atom)	112.9
C-H	CC(N)(C#N)Cc1c[c]ccc1 + [H] (hydrogen atom)	112.8
C-C	C[C](N)Cc1ccccc1 + [C]#N	112.3
C-C	[CH2]C(C)(N)C#N + [c]1ccccc1 (phenyl radical)	105.8
N-H	CC([NH])(C#N)Cc1ccccc1 + [H] (hydrogen atom)	103.6
C-H	[CH2]C(N)(C#N)Cc1ccccc1 + [H] (hydrogen atom)	103.6
C-H	CC(N)(C#N)[CH]c1ccccc1 + [H] (hydrogen atom)	92.3
C-N	C[C](C#N)Cc1ccccc1 + [NH2] (amino radical)	78.8
C-C	[CH3] (methyl radical) + N#C[C](N)Cc1ccccc1	75.2
C-C	C[C](N)C#N + [CH2]c1ccccc1 (benzyl radical)	63.4

CC(N)(C#N)Cc1ccncc1:

bond	radicals formed	bond dissociation enthalpy (kcal/mol)
C-H	CC(N)(C#N)Cc1[c]cncc1 + [H] (hydrogen atom)	113.8
C-C	C[C](N)Cc1ccncc1 + [C]#N	111.6
C-H	CC(N)(C#N)Cc1c[c]ncc1 + [H] (hydrogen atom)	107.3
C-C	[CH2]C(C)(N)C#N + [c]1ccncc1	105.1
N-H	CC([NH])(C#N)Cc1ccncc1 + [H] (hydrogen atom)	103.9
C-H	[CH2]C(N)(C#N)Cc1ccncc1 + [H] (hydrogen atom)	103.7
C-H	CC(N)(C#N)[CH]c1ccncc1 + [H] (hydrogen atom)	92.9
C-N	C[C](C#N)Cc1ccncc1 + [NH2] (amino radical)	78.8
C-C	[CH3] (methyl radical) + N#C[C](N)Cc1ccncc1	75.4
C-C	C[C](N)C#N + [CH2]c1ccncc1	63.6